Electron affinities of radicals (computed, gas phase, 298.15 K, ±0.5 kcal/mol)

radical,anion,electron affinity (kcal/mol)
[CH2]C(=O)OC=COC(F)C=C,C=CC(F)OC=COC([CH2-])=O,54.3